## Conformers, calculated (gas phase, atoms numbered as in the SMILES, hydrogens last, ±0.4 kJ/mol)

### O=C(O)C/C=C/C=C\C=C/F

conformer,shape,energy above the lowest (kJ/mol)
1,O1-C2-O3-H12 0°; O1-C2-C4-C5 11°; C2-C4-C5-C6 127°; C5-C6-C7-C8 179°; C7-C8-C9-C10 -179°,0.00
2,O1-C2-O3-H12 -1°; O1-C2-C4-C5 122°; C2-C4-C5-C6 -116°; C5-C6-C7-C8 -179°; C7-C8-C9-C10 180°,0.99
3,O1-C2-O3-H12 1°; O1-C2-C4-C5 22°; C2-C4-C5-C6 6°; C5-C6-C7-C8 -179°; C7-C8-C9-C10 179°,5.23
4,O1-C2-O3-H12 0°; O1-C2-C4-C5 2°; C2-C4-C5-C6 120°; C5-C6-C7-C8 43°; C7-C8-C9-C10 -174°,8.22

### O=C(O)C/C=C/C=C\C=C\F

conformer,shape,energy above the lowest (kJ/mol)
1,O1-C2-O3-H12 0°; O1-C2-C4-C5 12°; C2-C4-C5-C6 127°; C5-C6-C7-C8 179°; C7-C8-C9-C10 -179°,0.00
2,O1-C2-O3-H12 -1°; O1-C2-C4-C5 122°; C2-C4-C5-C6 -117°; C5-C6-C7-C8 -180°; C7-C8-C9-C10 180°,1.31
3,O1-C2-O3-H12 -1°; O1-C2-C4-C5 -25°; C2-C4-C5-C6 0°; C5-C6-C7-C8 -180°; C7-C8-C9-C10 -180°,5.88
4,O1-C2-O3-H12 0°; O1-C2-C4-C5 3°; C2-C4-C5-C6 120°; C5-C6-C7-C8 43°; C7-C8-C9-C10 -176°,10.35
5,O1-C2-O3-H12 0°; O1-C2-C4-C5 9°; C2-C4-C5-C6 129°; C5-C6-C7-C8 175°; C7-C8-C9-C10 -45°,12.02

### CCc1nc(O)ccc1/N=N/c1ccnc(C(F)F)c1

conformer,shape,energy above the lowest (kJ/mol)
1,C1-C2-C3-N4 -93°; N4-C5-O6-H26 0°; C8-C9-N10-N11 1°; N10-N11-C12-C13 172°; N15-C16-C17-F18 96°,0.00
2,C1-C2-C3-N4 93°; N4-C5-O6-H26 0°; C8-C9-N10-N11 -3°; N10-N11-C12-C13 3°; N15-C16-C17-F18 111°,0.26
3,C1-C2-C3-N4 9°; N4-C5-O6-H26 0°; C8-C9-N10-N11 5°; N10-N11-C12-C13 -174°; N15-C16-C17-F18 130°,4.62
4,C1-C2-C3-N4 -4°; N4-C5-O6-H26 0°; C8-C9-N10-N11 0°; N10-N11-C12-C13 -2°; N15-C16-C17-F18 99°,4.76

### CC(=O)CCC(O)(O)N(C)C

conformer,shape,energy above the lowest (kJ/mol)
1,C1-C2-C4-C5 178°; C2-C4-C5-C6 -65°; C4-C5-C6-O7 89°; C5-C6-O7-H19 -39°; C5-C6-O8-H20 178°; hydrogen bond O7-H···O3 1.83 Å,0.00
2,C1-C2-C4-C5 163°; C2-C4-C5-C6 78°; C4-C5-C6-O7 -78°; C5-C6-O7-H19 26°; C5-C6-O8-H20 120°; hydrogen bond O7-H···O3 1.78 Å,2.19
3,C1-C2-C4-C5 -180°; C2-C4-C5-C6 66°; C4-C5-C6-O7 -90°; C5-C6-O7-H19 40°; C5-C6-O8-H20 -154°; hydrogen bond O7-H···O3 1.83 Å,5.23
4,C1-C2-C4-C5 172°; C2-C4-C5-C6 -81°; C4-C5-C6-O7 42°; C5-C6-O7-H19 57°; C5-C6-O8-H20 156°; hydrogen bond O7-H···O3 2.23 Å,5.56
5,C1-C2-C4-C5 139°; C2-C4-C5-C6 -83°; C4-C5-C6-O7 -72°; C5-C6-O7-H19 -175°; C5-C6-O8-H20 166°,10.02